# Computed bond strengths of CC(=O)CC(O)CCN (gas phase, 298.15 K, ±0.5 kcal/mol)

{"bond": "C-C", "radicals_formed": "[CH2]C(C)=O + NCC[CH]O", "bond_dissociation_enthalpy_kcal_per_mol": 79.9}
{"bond": "C-C", "radicals_formed": "[CH2]C(O)CC(C)=O + [CH2]N", "bond_dissociation_enthalpy_kcal_per_mol": 84.3}
{"bond": "C-C", "radicals_formed": "[CH3] + NCCC(O)C[C]=O", "bond_dissociation_enthalpy_kcal_per_mol": 84.4}
{"bond": "C-C", "radicals_formed": "C[C]=O + [CH2]C(O)CCN", "bond_dissociation_enthalpy_kcal_per_mol": 84.9}
{"bond": "C-N", "radicals_formed": "[CH2]CC(O)CC(C)=O + [NH2]", "bond_dissociation_enthalpy_kcal_per_mol": 86.4}
{"bond": "C-C", "radicals_formed": "CC(=O)C[CH]O + [CH2]CN", "bond_dissociation_enthalpy_kcal_per_mol": 87.7}
{"bond": "C-H", "radicals_formed": "CC(=O)C[C](O)CCN + [H]", "bond_dissociation_enthalpy_kcal_per_mol": 91.1}
{"bond": "C-H", "radicals_formed": "CC(=O)CC(O)C[CH]N + [H]", "bond_dissociation_enthalpy_kcal_per_mol": 91.3}
{"bond": "C-H", "radicals_formed": "CC(=O)[CH]C(O)CCN + [H]", "bond_dissociation_enthalpy_kcal_per_mol": 92.6}
{"bond": "C-H", "radicals_formed": "[CH2]C(=O)CC(O)CCN + [H]", "bond_dissociation_enthalpy_kcal_per_mol": 98.0}
{"bond": "C-O", "radicals_formed": "CC(=O)C[CH]CCN + [OH]", "bond_dissociation_enthalpy_kcal_per_mol": 98.0}
{"bond": "N-H", "radicals_formed": "CC(=O)CC(O)CC[NH] + [H]", "bond_dissociation_enthalpy_kcal_per_mol": 99.7}
{"bond": "C-H", "radicals_formed": "CC(=O)CC(O)[CH]CN + [H]", "bond_dissociation_enthalpy_kcal_per_mol": 101.4}
{"bond": "O-H", "radicals_formed": "CC(=O)CC([O])CCN + [H]", "bond_dissociation_enthalpy_kcal_per_mol": 108.3}